## Geometry (computed, gas phase, Å, at the energy minimum)

46
C15H25N5S
C 1.1499 0.6404 1.2717
H 0.6406 -4.0027 -1.1519
H -0.3188 3.2898 -0.4072
H -3.0782 -0.7939 1.5522
H 4.1248 0.7891 -0.0800
C -1.6839 -1.5833 -1.9578
H -1.8513 -0.9222 -2.8080
C -0.0038 -2.4621 0.1949
H -2.6077 0.9199 1.5230
N -1.1634 -1.6010 0.4114
C -0.2348 -3.3709 -0.9971
C 0.5530 2.8342 0.0642
H -1.0110 -1.0528 1.2503
C 3.0626 2.5544 -0.2201
H -1.0871 -4.0219 -0.7894
C -3.1615 0.1328 0.9938
N 0.6074 0.0379 2.3266
C 1.7596 3.0185 -0.8418
H -2.8412 0.8786 -2.2534
H 1.6031 2.4919 -1.7848
H 1.8606 4.0807 -1.0735
C 0.1900 1.3837 0.3822
C 2.6938 -1.0111 2.7162
H 3.8880 2.8428 -0.8688
C -0.5184 -2.5267 -2.2314
H 0.9085 -1.8735 0.0257
N 3.1661 1.1049 -0.0577
C 1.3786 -0.7723 3.0626
N 3.2759 -0.3834 1.6919
H -4.2109 0.4259 0.9871
C -3.0883 1.0702 -1.2134
S -0.0914 0.4640 -1.1725
H -4.1608 1.2513 -1.1426
H 0.9205 -1.2505 3.9169
H 3.2088 3.0636 0.7411
H -2.5603 1.9849 -0.9111
N -2.7596 -0.0704 -0.3858
C 2.5299 0.4668 0.9892
H -0.7620 -3.1593 -3.0861
C -1.5132 -0.7459 -0.6824
H 3.3042 -1.7095 3.2726
H 0.1359 -3.0431 1.1060
H 0.3741 -1.9563 -2.4947
H -2.5973 -2.1586 -1.7985
H -0.7550 1.3876 0.9200
H 0.7239 3.3574 1.0106

Structure: CN(C)[C@]1(S[C@@H]2CCCNc3nccnc32)CCCCN1